# Conformers, computed (gas phase, atoms numbered as in the SMILES, hydrogens last, ±0.4 kJ/mol)

## C=C[C@H](S/C=C\C(F)F)C(=O)OC

conformer: shape | ΔE (kJ/mol)
1: C1-C2-C3-S4 -110°; C2-C3-S4-C5 -58°; C3-S4-C5-C6 148°; C5-C6-C7-F8 100°; C2-C3-C10-O11 40° | 0.00
2: C1-C2-C3-S4 -106°; C2-C3-S4-C5 176°; C3-S4-C5-C6 148°; C5-C6-C7-F8 -145°; C2-C3-C10-O11 34° | 3.85
3: C1-C2-C3-S4 -115°; C2-C3-S4-C5 176°; C3-S4-C5-C6 178°; C5-C6-C7-F8 117°; C2-C3-C10-O11 -145° | 4.24
4: C1-C2-C3-S4 -118°; C2-C3-S4-C5 71°; C3-S4-C5-C6 151°; C5-C6-C7-F8 -144°; C2-C3-C10-O11 -115° | 4.80

## CCOc1ccc(CN[C@H]2CC[C@H]3NCC[C@]3(S(C)(=O)=O)C2)cc1

1: C1-C2-O3-C4 -180°; C2-O3-C4-C5 -1°; C6-C7-C8-N9 112°; C7-C8-N9-C10 -64°; C8-N9-C10-C11 83°; N9 on C10 axial; N14 on C13 equatorial; C16 on C17 equatorial; S18 on C17 axial; hydrogen bond N9-H···O20 2.04 Å | 0.00
2: C1-C2-O3-C4 -78°; C2-O3-C4-C5 -4°; C6-C7-C8-N9 -92°; C7-C8-N9-C10 -176°; C8-N9-C10-C11 165°; N9 on C10 axial; N14 on C13 equatorial; C16 on C17 equatorial; S18 on C17 axial | 5.76
3: C1-C2-O3-C4 -180°; C2-O3-C4-C5 -1°; C6-C7-C8-N9 77°; C7-C8-N9-C10 178°; C8-N9-C10-C11 80°; N9 on C10 axial; N14 on C13 equatorial; C16 on C17 equatorial; S18 on C17 axial | 5.82
4: C1-C2-O3-C4 -178°; C2-O3-C4-C5 -3°; C6-C7-C8-N9 -56°; C7-C8-N9-C10 -65°; C8-N9-C10-C11 171°; N9 on C10 axial; N14 on C13 equatorial; C16 on C17 equatorial; S18 on C17 axial; hydrogen bond N9-H···O21 2.09 Å | 10.51
5: C1-C2-O3-C4 -179°; C2-O3-C4-C5 -179°; C6-C7-C8-N9 -126°; C7-C8-N9-C10 67°; C8-N9-C10-C11 70° | 11.56

## CCOc1ccc(CN[C@H]2CC[C@H]3NCC[C@@]3(S(C)(=O)=O)C2)cc1

1: C1-C2-O3-C4 178°; C2-O3-C4-C5 1°; C6-C7-C8-N9 -105°; C7-C8-N9-C10 54°; C8-N9-C10-C11 72°; N9 on C10 equatorial; N14 on C13 axial; C16 on C17 equatorial; S18 on C17 axial | 0.00
2: C1-C2-O3-C4 179°; C2-O3-C4-C5 1°; C6-C7-C8-N9 -53°; C7-C8-N9-C10 -170°; C8-N9-C10-C11 165°; N9 on C10 equatorial; N14 on C13 axial; C16 on C17 equatorial; S18 on C17 axial | 4.51
3: C1-C2-O3-C4 -79°; C2-O3-C4-C5 -2°; C6-C7-C8-N9 -112°; C7-C8-N9-C10 169°; C8-N9-C10-C11 73°; N9 on C10 equatorial; N14 on C13 axial; C16 on C17 equatorial; S18 on C17 axial | 5.55
4: C1-C2-O3-C4 180°; C2-O3-C4-C5 -1°; C6-C7-C8-N9 -107°; C7-C8-N9-C10 82°; C8-N9-C10-C11 166°; N9 on C10 axial; N14 on C13 equatorial; C16 on C17 axial; S18 on C17 equatorial | 6.33
5: C1-C2-O3-C4 -179°; C2-O3-C4-C5 0°; C6-C7-C8-N9 -109°; C7-C8-N9-C10 172°; C8-N9-C10-C11 69° | 9.87

## CCOc1ccc(CN[C@H]2CC[C@@H]3NCC[C@]3(S(C)(=O)=O)C2)cc1

1: C1-C2-O3-C4 -179°; C2-O3-C4-C5 -180°; C6-C7-C8-N9 74°; C7-C8-N9-C10 56°; C8-N9-C10-C11 151°; N9 on C10 equatorial; N14 on C13 equatorial; C16 on C17 axial; S18 on C17 equatorial | 0.00
2: C1-C2-O3-C4 180°; C2-O3-C4-C5 -180°; C6-C7-C8-N9 -62°; C7-C8-N9-C10 -172°; C8-N9-C10-C11 166°; N9 on C10 equatorial; N14 on C13 equatorial; C16 on C17 axial; S18 on C17 equatorial; hydrogen bond N14-H···O21 2.21 Å | 5.67
3: C1-C2-O3-C4 -178°; C2-O3-C4-C5 178°; C6-C7-C8-N9 -67°; C7-C8-N9-C10 -55°; C8-N9-C10-C11 159° | 7.85
4: C1-C2-O3-C4 180°; C2-O3-C4-C5 0°; C6-C7-C8-N9 -131°; C7-C8-N9-C10 -177°; C8-N9-C10-C11 172°; N9 on C10 equatorial; N14 on C13 equatorial; C16 on C17 axial; S18 on C17 equatorial; hydrogen bond N14-H···O20 2.23 Å | 8.35
5: C1-C2-O3-C4 -79°; C2-O3-C4-C5 177°; C6-C7-C8-N9 -90°; C7-C8-N9-C10 -178°; C8-N9-C10-C11 165°; N9 on C10 axial; N14 on C13 axial; C16 on C17 equatorial; S18 on C17 axial | 10.53

## CC(=O)C[C@H](N)Cc1ccc(N)cc1

1: C1-C2-C4-C5 173°; C2-C4-C5-N6 -64°; C4-C5-N6-H21 71°; C4-C5-C7-C8 -177°; C5-C7-C8-C9 -104° | 0.00
2: C1-C2-C4-C5 177°; C2-C4-C5-N6 -65°; C4-C5-N6-H21 69°; C4-C5-C7-C8 -61°; C5-C7-C8-C9 -70° | 1.28
3: C1-C2-C4-C5 -170°; C2-C4-C5-N6 -170°; C4-C5-N6-H21 67°; C4-C5-C7-C8 -175°; C5-C7-C8-C9 -101° | 5.30
4: C1-C2-C4-C5 178°; C2-C4-C5-N6 61°; C4-C5-N6-H21 -69°; C4-C5-C7-C8 -175°; C5-C7-C8-C9 -100°; hydrogen bond N6-H···O3 2.27 Å | 5.81
5: C1-C2-C4-C5 -167°; C2-C4-C5-N6 -172°; C4-C5-N6-H21 176°; C4-C5-C7-C8 55°; C5-C7-C8-C9 -93° | 6.01

## C[Si](C)(C)c1cc(O)ns1

1: C1-Si2-C5-C6 -120°; C6-C7-O8-H21 -180° | 0.00
2: C1-Si2-C5-C6 -1°; C6-C7-O8-H21 0° | 17.24